Calculated effects of one substituent (gas phase, 298.15 K, machine-learned potential, ±0.6 kcal/mol)

**Bond dissociation enthalpy**

| substituent | molecule | product | bond dissociation enthalpy (kcal/mol) |
| --- | --- | --- | --- |
| tert-butyl | COc1cccc(NC(=O)CC(C)(C)C)c1 | COc1cccc([NH])c1 + CC(C)(C)C[C]=O | 83.0 |
| ethyl | CCCC(=O)Nc1cccc(OC)c1 | CCC[C]=O + COc1cccc([NH])c1 | 83.5 |
| cyclopropyl | COc1cccc(NC(=O)CC2CC2)c1 | COc1cccc([NH])c1 + O=[C]CC1CC1 | 84.4 |
| bromo | COc1cccc(NC(=O)CBr)c1 | COc1cccc([NH])c1 + O=[C]CBr | 84.5 |
| vinyl | C=CCC(=O)Nc1cccc(OC)c1 | C=CC[C]=O + COc1cccc([NH])c1 | 84.5 |
| aminomethyl | COc1cccc(NC(=O)CCN)c1 | COc1cccc([NH])c1 + NCC[C]=O | 84.9 |
| acetoxy | COc1cccc(NC(=O)COC(C)=O)c1 | COc1cccc([NH])c1 + CC(=O)OC[C]=O | 85.0 |
| mercapto | COc1cccc(NC(=O)CS)c1 | COc1cccc([NH])c1 + O=[C]CS | 85.1 |
| chloro | COc1cccc(NC(=O)CCl)c1 | COc1cccc([NH])c1 + O=[C]CCl | 85.6 |
| methylthio | COc1cccc(NC(=O)CSC)c1 | COc1cccc([NH])c1 + CSC[C]=O | 85.8 |
| dimethylamino | COc1cccc(NC(=O)CN(C)C)c1 | COc1cccc([NH])c1 + CN(C)C[C]=O | 85.8 |
| acetyl | COc1cccc(NC(=O)CC(C)=O)c1 | COc1cccc([NH])c1 + CC(=O)C[C]=O | 86.4 |
| methoxy | COCC(=O)Nc1cccc(OC)c1 | COC[C]=O + COc1cccc([NH])c1 | 86.5 |
| nitro | COc1cccc(NC(=O)C[N+](=O)[O-])c1 | COc1cccc([NH])c1 + O=[C]C[N+](=O)[O-] | 86.7 |
| ethynyl | C#CCC(=O)Nc1cccc(OC)c1 | C#CC[C]=O + COc1cccc([NH])c1 | 86.8 |
| methoxycarbonyl | COC(=O)CC(=O)Nc1cccc(OC)c1 | COC(=O)C[C]=O + COc1cccc([NH])c1 | 87.1 |
| carboxy | COc1cccc(NC(=O)CC(=O)O)c1 | COc1cccc([NH])c1 + O=[C]CC(=O)O | 87.1 |
| fluoro | COc1cccc(NC(=O)CF)c1 | COc1cccc([NH])c1 + O=[C]CF | 87.2 |
| cyano | COc1cccc(NC(=O)CC#N)c1 | COc1cccc([NH])c1 + N#CC[C]=O | 87.4 |
| acetamido | COc1cccc(NC(=O)CNC(C)=O)c1 | COc1cccc([NH])c1 + CC(=O)NC[C]=O | 87.5 |

| substituent | molecule | product | bond dissociation enthalpy (kcal/mol) |
| --- | --- | --- | --- |
| vinyl | C=CCC(=O)CC(C)C | C=C[CH]C(=O)CC(C)C + [H] | 80.7 |
| hydroxy | CC(C)CC(=O)CO | CC(C)CC(=O)[CH]O + [H] | 80.8 |
| 4-fluorophenyl | CC(C)CC(=O)Cc1ccc(F)cc1 | CC(C)CC(=O)[CH]c1ccc(F)cc1 + [H] | 84.0 |
| 4-chlorophenyl | CC(C)CC(=O)Cc1ccc(Cl)cc1 | CC(C)CC(=O)[CH]c1ccc(Cl)cc1 + [H] | 84.0 |
| methoxy | COCC(=O)CC(C)C | CO[CH]C(=O)CC(C)C + [H] | 84.2 |
| ethynyl | C#CCC(=O)CC(C)C | C#C[CH]C(=O)CC(C)C + [H] | 84.4 |
| hydroperoxy | CC(C)CC(=O)COO | CC(C)CC(=O)[CH]OO + [H] | 84.9 |
| methylthio | CSCC(=O)CC(C)C | CS[CH]C(=O)CC(C)C + [H] | 85.5 |
| formyl | CC(C)CC(=O)CC=O | CC(C)CC(=O)[CH]C=O + [H] | 89.5 |
| acetoxy | CC(=O)OCC(=O)CC(C)C | CC(=O)O[CH]C(=O)CC(C)C + [H] | 90.8 |
| bromo | CC(C)CC(=O)CBr | CC(C)CC(=O)[CH]Br + [H] | 91.2 |
| carboxy | CC(C)CC(=O)CC(=O)O | CC(C)CC(=O)[CH]C(=O)O + [H] | 91.4 |
| chloro | CC(C)CC(=O)CCl | CC(C)CC(=O)[CH]Cl + [H] | 91.6 |
| azidocarbonyl | CC(C)CC(=O)CC(=O)N=[N+]=[N-] | CC(C)CC(=O)[CH]C(=O)N=[N+]=[N-] + [H] | 92.1 |
| benzyl | CC(C)CC(=O)CCc1ccccc1 | CC(C)CC(=O)[CH]Cc1ccccc1 + [H] | 92.1 |
| tert-butyl | CC(C)CC(=O)CC(C)(C)C | CC(C)CC(=O)[CH]C(C)(C)C + [H] | 92.6 |
| methoxycarbonyl | COC(=O)CC(=O)CC(C)C | COC(=O)[CH]C(=O)CC(C)C + [H] | 93.3 |
| hydroxymethyl | CC(C)CC(=O)CCO | CC(C)CC(=O)[CH]CO + [H] | 94.0 |
| phosphono | CC(C)CC(=O)CP(=O)(O)O | CC(C)CC(=O)[CH]P(=O)(O)O + [H] | 96.0 |
| methylsulfonyl | CC(C)CC(=O)CS(C)(=O)=O | CC(C)CC(=O)[CH]S(C)(=O)=O + [H] | 99.6 |

**Hydrolysis of the C(=O)-O bond with O**

| substituent | molecule | product | reaction enthalpy (kcal/mol) |
| --- | --- | --- | --- |
| methylsulfonyl | CS(=O)(=O)COC(=O)c1cccc(C=O)c1 | CS(=O)(=O)CO + O=Cc1cccc(C(=O)O)c1 | -0.5 |
| nitro | O=Cc1cccc(C(=O)OC[N+](=O)[O-])c1 | O=Cc1cccc(C(=O)O)c1 + O=[N+]([O-])CO | -0.4 |
| fluoro | O=Cc1cccc(C(=O)OCF)c1 | O=Cc1cccc(C(=O)O)c1 + OCF | -0.4 |
| chloro | O=Cc1cccc(C(=O)OCCl)c1 | O=Cc1cccc(C(=O)O)c1 + OCCl | 0.5 |
| formyl | O=CCOC(=O)c1cccc(C=O)c1 | O=CCO + O=Cc1cccc(C(=O)O)c1 | 0.7 |
| acetyl | CC(=O)COC(=O)c1cccc(C=O)c1 | CC(=O)CO + O=Cc1cccc(C(=O)O)c1 | 0.8 |
| carboxy | O=Cc1cccc(C(=O)OCC(=O)O)c1 | O=C(O)CO + O=Cc1cccc(C(=O)O)c1 | 1.2 |
| cyano | N#CCOC(=O)c1cccc(C=O)c1 | N#CCO + O=Cc1cccc(C(=O)O)c1 | 2.1 |
| methylthio | CSCOC(=O)c1cccc(C=O)c1 | CSCO + O=Cc1cccc(C(=O)O)c1 | 2.2 |
| aminomethyl | NCCOC(=O)c1cccc(C=O)c1 | NCCO + O=Cc1cccc(C(=O)O)c1 | 3.0 |
| ethynyl | C#CCOC(=O)c1cccc(C=O)c1 | C#CCO + O=Cc1cccc(C(=O)O)c1 | 3.3 |
| hydroxy | O=Cc1cccc(C(=O)OCO)c1 | O=Cc1cccc(C(=O)O)c1 + OCO | 3.6 |
| vinyl | C=CCOC(=O)c1cccc(C=O)c1 | C=CCO + O=Cc1cccc(C(=O)O)c1 | 4.1 |
| cyclopropyl | O=Cc1cccc(C(=O)OCC2CC2)c1 | O=Cc1cccc(C(=O)O)c1 + OCC1CC1 | 4.6 |
| phenyl | O=Cc1cccc(C(=O)OCc2ccccc2)c1 | O=Cc1cccc(C(=O)O)c1 + OCc1ccccc1 | 4.7 |
| dimethylamino | CN(C)COC(=O)c1cccc(C=O)c1 | CN(C)CO + O=Cc1cccc(C(=O)O)c1 | 5.0 |
| methyl | CCOC(=O)c1cccc(C=O)c1 | CCO + O=Cc1cccc(C(=O)O)c1 | 5.1 |
| isopropyl | CC(C)COC(=O)c1cccc(C=O)c1 | CC(C)CO + O=Cc1cccc(C(=O)O)c1 | 5.3 |
| tert-butyl | CC(C)(C)COC(=O)c1cccc(C=O)c1 | CC(C)(C)CO + O=Cc1cccc(C(=O)O)c1 | 5.4 |
| amino | NCOC(=O)c1cccc(C=O)c1 | NCO + O=Cc1cccc(C(=O)O)c1 | 5.6 |